Geometry and vibrations (computed, isolated molecules, Å, at the energy minimum)

CO[C@@H](N)[C@@H](CF)Oc1nc(F)no1, C6H9F2N3O3:

Harmonic vibrations (cm^-1): 35, 51, 69, 104, 117, 138, 170, 197, 217, 255, 299, 310, 347, 402, 409, 415, 482, 523, 552, 678, 703, 726, 775, 808, 863, 913, 942, 952, 1002, 1049, 1080, 1086, 1108, 1126, 1159, 1176, 1190, 1209, 1267, 1284, 1320, 1367, 1390, 1402, 1434, 1442, 1480, 1483, 1502, 1503, 1522, 1644, 1656, 1674, 3007, 3012, 3079, 3087, 3115, 3151, 3152, 3512, 3600
Zero-point energy: 452.9 kJ/mol
Entropy at 298.15 K (vibrations below 60 cm^-1 counted as 60): 484.9 J/(mol K)
Rotational constants (GHz): 0.948, 0.469, 0.394

23
CO[C@@H](N)[C@@H](CF)Oc1nc(F)no1
H 1.0559 1.1819 -1.7008
C 0.4496 -0.6014 -0.6939
H -1.3179 2.8976 0.1649
H -0.5802 -0.5767 -1.0448
O 0.4624 -1.1144 0.6589
N -1.8863 -1.2969 3.1233
H -1.6216 1.3667 -0.6664
H 2.8069 1.6495 -0.1774
C 1.2557 -1.5582 -1.5297
F -3.8111 -0.6249 2.1436
N 2.3991 0.7254 -0.2013
H 1.4783 -1.1100 -2.4975
C -0.8875 2.1563 -0.5009
O 0.2807 1.6663 0.1374
H 2.1822 -1.8218 -1.0278
N -1.8456 -0.6906 0.9279
C -0.6590 -1.0449 1.3259
F 0.5220 -2.7112 -1.7408
H -0.6357 2.6320 -1.4528
H 2.4075 0.3654 0.7453
C 1.0524 0.8008 -0.6726
O -0.5741 -1.4177 2.5962
C -2.5336 -0.8732 2.0831

CO[C@@H](N)[C@H](CF)Oc1nc(F)no1, C6H9F2N3O3:

Harmonic vibrations (cm^-1): 37, 53, 65, 84, 112, 130, 168, 199, 219, 282, 298, 324, 346, 353, 396, 436, 494, 529, 602, 612, 692, 705, 776, 783, 803, 908, 951, 956, 1035, 1046, 1085, 1088, 1131, 1134, 1142, 1183, 1186, 1215, 1228, 1292, 1323, 1363, 1386, 1409, 1436, 1445, 1479, 1482, 1504, 1517, 1520, 1645, 1658, 1667, 3007, 3056, 3070, 3085, 3108, 3150, 3152, 3520, 3619
Zero-point energy: 452.7 kJ/mol
Entropy at 298.15 K (vibrations below 60 cm^-1 counted as 60): 487.6 J/(mol K)
Rotational constants (GHz): 0.870, 0.521, 0.400

23
CO[C@@H](N)[C@H](CF)Oc1nc(F)no1
N 0.7029 1.7579 0.3209
H 1.6431 -1.9896 2.1174
H 2.2502 -1.0903 0.7085
C -0.3943 1.5386 0.9916
N 0.6781 2.9966 2.2310
O -1.4085 0.7694 0.7208
C 1.5084 -1.8151 1.0549
F 2.4650 3.1574 0.8514
C 1.2985 2.6549 1.1462
H 0.4878 -2.5617 -1.6063
C -1.4927 0.6904 -1.7097
C -1.3342 -0.0960 -0.4309
H -2.2037 -0.7371 -0.2964
H -0.9823 -2.7341 -0.8959
H 1.6497 -2.7581 0.5214
O 0.1997 -1.3086 0.8821
H 0.7646 -0.4119 -0.8718
N -0.3530 -2.0747 -1.3348
C -0.0780 -0.9704 -0.4571
F -2.7473 1.2695 -1.7369
H -1.4022 0.0109 -2.5538
H -0.7483 1.4812 -1.7784
O -0.5036 2.2207 2.1260

CO[C@@H](N)[C@@H]1C[C@@H](CNC(=O)c2cnccn2)[C@@]1(Br)OC, C13H19BrN4O3:

Harmonic vibrations (cm^-1): 18, 28, 33, 45, 62, 77, 91, 98, 125, 133, 138, 156, 175, 184, 202, 213, 241, 262, 274, 314, 318, 341, 358, 368, 397, 424, 446, 471, 483, 514, 548, 561, 608, 624, 666, 729, 741, 779, 792, 799, 815, 836, 871, 879, 950, 969, 980, 986, 998, 1006, 1032, 1038, 1057, 1071, 1086, 1104, 1119, 1126, 1158, 1167, 1182, 1185, 1190, 1196, 1198, 1205, 1216, 1235, 1243, 1252, 1269, 1280, 1304, 1314, 1335, 1341, 1344, 1392, 1405, 1433, 1449, 1478, 1481, 1485, 1492, 1496, 1502, 1503, 1513, 1515, 1570, 1580, 1626, 1664, 1741, 3001, 3035, 3046, 3048, 3061, 3068, 3085, 3108, 3127, 3128, 3138, 3147, 3162, 3181, 3197, 3215, 3514, 3609, 3610
Zero-point energy: 856.4 kJ/mol
Entropy at 298.15 K (vibrations below 60 cm^-1 counted as 60): 643.9 J/(mol K)
Rotational constants (GHz): 0.428, 0.146, 0.132

40
CO[C@@H](N)[C@@H]1C[C@@H](CNC(=O)c2cnccn2)[C@@]1(Br)OC
H -2.4527 2.7459 -3.3296
H 1.2803 0.3883 -1.9662
C -0.5834 2.4149 -1.4172
C -3.8361 1.3627 -0.1423
Br 3.3235 -0.7982 1.8773
O -0.0888 2.7733 -2.4762
H -0.2985 0.5281 3.5047
H 0.3944 -4.2888 2.3899
H -5.7147 1.3889 -1.1946
C 1.0790 -0.7562 -0.0456
H 1.8474 2.9448 -1.0374
H 0.9988 -0.6952 3.4722
C 0.2961 -0.1205 2.8698
H 1.7371 3.0020 0.7296
H 0.0175 -0.4908 -0.0540
H -4.2393 0.9590 0.7764
C -2.8762 2.3492 -2.4185
C 1.8612 0.0211 -1.1245
H 3.3359 1.2952 -0.0152
C 0.9102 -4.0440 1.4660
H 1.9893 -4.1190 1.6264
N 0.0854 2.2431 -0.2641
N -2.5293 1.6198 -0.1737
H -0.3404 -0.8063 2.3140
C -2.0543 2.1157 -1.3177
C 2.2715 1.0817 -0.0748
H 2.7090 -0.5511 -1.4945
H 0.6108 -4.7629 0.6981
N -4.1843 2.0957 -2.3859
C 1.2069 -2.2591 -0.0492
C 1.5177 2.4026 -0.1529
H 0.8752 -3.7555 -1.4007
O 0.5471 -2.7253 1.1204
C 1.7640 0.1293 1.0294
N 0.6828 -2.7712 -1.2867
H 2.2624 -2.5413 0.0055
O 1.0067 0.7449 1.9865
C -4.6552 1.6013 -1.2399
H -0.4384 1.9118 0.5300
H -0.3183 -2.6337 -1.3349

CO[C@@H](N)[C@@H]1C[C@H](CNC(=O)c2cnccn2)[C@@]1(Br)OC, C13H19BrN4O3:

Harmonic vibrations (cm^-1): 16, 22, 27, 46, 60, 73, 95, 104, 110, 134, 146, 155, 182, 189, 197, 215, 227, 249, 261, 293, 312, 322, 356, 384, 396, 433, 444, 462, 473, 490, 538, 586, 591, 607, 625, 677, 729, 747, 790, 806, 835, 841, 879, 902, 946, 954, 980, 998, 1017, 1027, 1038, 1050, 1061, 1073, 1092, 1112, 1135, 1139, 1162, 1180, 1183, 1185, 1189, 1194, 1201, 1206, 1219, 1233, 1240, 1257, 1274, 1292, 1305, 1315, 1326, 1333, 1374, 1400, 1416, 1427, 1433, 1474, 1479, 1486, 1493, 1496, 1498, 1503, 1515, 1524, 1568, 1580, 1627, 1649, 1738, 3014, 3018, 3045, 3046, 3053, 3071, 3076, 3097, 3127, 3128, 3135, 3147, 3165, 3180, 3197, 3214, 3506, 3599, 3605
Zero-point energy: 855.6 kJ/mol
Entropy at 298.15 K (vibrations below 60 cm^-1 counted as 60): 646.6 J/(mol K)
Rotational constants (GHz): 0.549, 0.130, 0.123

40
CO[C@@H](N)[C@@H]1C[C@H](CNC(=O)c2cnccn2)[C@@]1(Br)OC
H -2.5489 -3.7588 2.2058
H -1.0562 -2.0614 2.7942
C 0.9340 2.8724 -1.0164
C 0.6145 -1.5589 1.5490
H 1.8023 0.5235 0.4203
C -0.2012 -2.5655 2.3302
C 0.9054 0.5287 1.0422
H 1.4720 -3.4637 3.0827
H 2.3090 3.7696 -3.1532
H -0.0112 -2.8873 -0.8051
C 1.1212 -0.3159 2.3137
H -2.4094 3.2635 -4.0016
H 0.4212 -0.0320 3.1020
O 2.1302 2.9543 -0.7759
H -1.9373 -5.0648 1.1661
H 2.1293 -0.3553 2.7164
C 0.0115 -0.5925 0.4915
O 0.1704 -0.8154 -0.8382
N 0.0053 2.4821 -0.1243
N -0.9194 3.0708 -2.5866
H -0.4636 1.9934 1.8256
C -0.4858 3.8249 -4.7998
N 0.5447 -3.2065 3.3961
H 1.1884 2.5777 1.5675
H 0.6387 -2.5956 4.1951
C -0.3896 -2.0236 -1.3477
C -1.3517 3.3775 -3.8082
O -0.6540 -3.5251 1.4110
Br -1.9303 -0.2324 0.9012
C 0.3885 3.2191 -2.3718
H -0.8561 4.0687 -5.7864
H -0.9275 2.3259 -0.4736
N 0.8232 3.9729 -4.5896
H 1.4421 -2.0789 1.0569
C 0.3969 1.9487 1.1616
C 1.2552 3.6662 -3.3665
H -1.3179 -4.8877 2.8261
C -1.6706 -4.3555 1.9439
H -0.0976 -2.0651 -2.3916
H -1.4758 -1.9979 -1.2627

CO[C@@H](N)[C@H]1C[C@@H](CNC(=O)c2cnccn2)[C@@]1(Br)OC, C13H19BrN4O3:

Harmonic vibrations (cm^-1): 14, 18, 27, 48, 61, 70, 94, 98, 108, 147, 156, 165, 173, 197, 206, 218, 240, 259, 276, 300, 318, 334, 341, 363, 397, 425, 448, 462, 473, 516, 539, 590, 598, 615, 625, 728, 735, 747, 790, 810, 835, 849, 878, 887, 939, 978, 979, 985, 997, 1002, 1038, 1042, 1050, 1074, 1088, 1096, 1115, 1130, 1159, 1174, 1182, 1186, 1190, 1195, 1203, 1209, 1215, 1225, 1245, 1253, 1264, 1287, 1299, 1315, 1325, 1354, 1369, 1399, 1413, 1433, 1457, 1478, 1478, 1486, 1494, 1501, 1502, 1503, 1519, 1532, 1567, 1580, 1627, 1663, 1740, 2995, 3002, 3048, 3053, 3066, 3076, 3080, 3103, 3131, 3134, 3142, 3150, 3158, 3180, 3196, 3214, 3513, 3606, 3607
Zero-point energy: 856.3 kJ/mol
Entropy at 298.15 K (vibrations below 60 cm^-1 counted as 60): 643.7 J/(mol K)
Rotational constants (GHz): 0.587, 0.131, 0.121

40
CO[C@@H](N)[C@H]1C[C@@H](CNC(=O)c2cnccn2)[C@@]1(Br)OC
N 2.1053 -1.8134 3.0806
C 1.7513 -0.6964 -0.8745
H -1.5660 4.0037 -3.4944
C -2.4208 3.3532 -3.7050
H -2.5405 3.2591 -4.7800
C -0.5809 0.2917 -0.2762
C 0.2649 -0.6503 -1.1536
H 2.0111 -4.9389 1.8758
N 2.1228 -4.4948 3.9013
H -3.7883 1.7163 -1.0798
H 1.9624 -0.5480 1.2433
N 2.0219 -1.1813 0.4619
C -1.9198 2.0439 -1.8022
H 2.2239 -3.7416 5.8207
H 0.2919 3.1123 1.0827
O 1.8589 -3.3801 -0.0939
C 2.1648 -2.1548 4.3664
H -2.2711 -0.0506 -1.5903
C 2.0590 -4.1526 2.6148
C 1.9652 -2.4960 0.7438
H -1.1211 2.7714 -1.6115
C -1.4306 0.6417 -1.5309
H 0.4174 0.9388 -2.6563
C 2.0522 -2.8204 2.2078
H 2.2057 -1.3522 5.0901
H -3.3244 3.8124 -3.2945
C -0.2539 0.1240 -2.3840
H -1.3656 2.5509 0.7114
O -2.2074 2.0567 -3.1956
H -0.4786 1.8561 2.0817
H -0.1530 -1.6546 -1.1195
H 2.2332 -1.3667 -1.5845
Br -1.5806 -0.6230 1.1727
H -0.5096 -0.4503 -3.2685
H -3.3757 3.3042 -1.1134
O 0.2266 1.2874 0.2258
C -0.3832 2.2613 1.0756
C 2.1743 -3.4847 4.7711
H 2.1867 0.2953 -0.9715
N -3.0282 2.3704 -0.9474

CO[C@@H](N)[C@H]1CCC[C@@H](O)S1, C7H15NO2S:

Harmonic vibrations (cm^-1): 58, 75, 115, 154, 158, 230, 239, 252, 302, 316, 324, 344, 369, 385, 453, 474, 501, 530, 607, 684, 752, 850, 860, 886, 907, 971, 985, 1011, 1048, 1096, 1107, 1111, 1126, 1150, 1162, 1183, 1191, 1227, 1251, 1264, 1296, 1306, 1331, 1337, 1359, 1373, 1388, 1396, 1429, 1437, 1476, 1481, 1488, 1499, 1500, 1522, 1666, 2979, 2992, 2995, 3018, 3030, 3033, 3042, 3061, 3083, 3095, 3105, 3138, 3501, 3593, 3821
Zero-point energy: 595.0 kJ/mol
Entropy at 298.15 K (vibrations below 60 cm^-1 counted as 60): 449.2 J/(mol K)
Rotational constants (GHz): 1.513, 0.653, 0.552

26
CO[C@@H](N)[C@H]1CCC[C@@H](O)S1
H -0.3869 -0.7078 -0.9801
O -1.4923 -0.8176 3.1005
C 0.2354 1.2905 -1.4193
H 1.0239 3.1329 -1.4843
C 0.1246 0.1047 -0.4565
N 1.0143 2.3450 -0.8515
H 1.9999 0.4227 0.5225
H -2.2435 0.1004 -1.8379
O -1.0390 1.7957 -1.7990
H 0.5932 -2.2686 2.7910
H 2.4144 -1.9446 1.1558
H 0.9445 -2.4425 0.3448
C 1.4070 -1.6182 0.8971
S -0.9238 0.5940 0.9495
H -2.4060 -0.5902 2.9100
H 0.5932 2.6539 0.0167
H 1.0774 -0.5713 2.7658
C 1.4911 -0.3876 0.0017
H 0.7434 0.9312 -2.3246
H -1.2743 0.3893 -3.3067
H -2.6655 1.4270 -2.9328
H 2.0856 -0.6195 -0.8865
C -1.8397 0.8693 -2.5010
H -1.2839 -1.7480 1.2665
C 0.6171 -1.3662 2.1768
C -0.8101 -0.9745 1.8817